**Calculated conformers (gas phase, atoms numbered as in the SMILES, hydrogens last, from a machine-learned potential, ±0.004 eV)**

**C#CC/C(O)=C/[Si](C)(C)C**

conformer: shape | energy above the lowest (eV)
1: C2-C3-C4-O5 -43°; C3-C4-O5-H14 22°; C4-C6-Si7-C8 179° | 0.000
2: C2-C3-C4-O5 180°; C3-C4-O5-H14 -180°; C4-C6-Si7-C8 -180° | 0.021
3: C2-C3-C4-O5 180°; C3-C4-O5-H14 0°; C4-C6-Si7-C8 -60° | 0.072
4: C2-C3-C4-O5 -66°; C3-C4-O5-H14 175°; C4-C6-Si7-C8 174° | 0.080

**C#CC/C(O)=C\[Si](C)(C)C**

1: C2-C3-C4-O5 -73°; C3-C4-O5-H14 177°; C4-C6-Si7-C8 67° | 0.000
2: C2-C3-C4-O5 -42°; C3-C4-O5-H14 20°; C4-C6-Si7-C8 56° | 0.010
3: C2-C3-C4-O5 99°; C3-C4-O5-H14 -177°; C4-C6-Si7-C8 -146° | 0.019

**C#CC/C(O)=C/c1ccc(C#N)cc1**

1: C2-C3-C4-O5 -42°; C3-C4-O5-H18 20°; C4-C6-C7-C8 174° | 0.000
2: C2-C3-C4-O5 -179°; C3-C4-O5-H18 -172°; C4-C6-C7-C8 -141° | 0.017
3: C2-C3-C4-O5 180°; C3-C4-O5-H18 0°; C4-C6-C7-C8 0° | 0.074
4: C2-C3-C4-O5 66°; C3-C4-O5-H18 -169°; C4-C6-C7-C8 -142° | 0.077
5: C2-C3-C4-O5 65°; C3-C4-O5-H18 174°; C4-C6-C7-C8 139° | 0.080

**C#CC/C(O)=C\c1ccc(C#N)cc1**

1: C2-C3-C4-O5 -81°; C3-C4-O5-H18 176°; C4-C6-C7-C8 145° | 0.000
2: C2-C3-C4-O5 -37°; C3-C4-O5-H18 21°; C4-C6-C7-C8 39° | 0.003
3: C2-C3-C4-O5 -57°; C3-C4-O5-H18 25°; C4-C6-C7-C8 -47° | 0.033